## Conformers of CN(CCCO)C(=O)CCl (calculated, isolated molecules, atoms numbered as in the SMILES, hydrogens last, ±0.4 kJ/mol)

{"conformer": "1", "shape": "C1-N2-C3-C4 76°; N2-C3-C4-C5 62°; C3-C4-C5-O6 59°; C4-C5-O6-H20 -79°; C1-N2-C7-O8 -173°; hydrogen bond O6-H···O8 1.94 Å", "delta_e_kj_per_mol": 0.0}
{"conformer": "2", "shape": "C1-N2-C3-C4 83°; N2-C3-C4-C5 84°; C3-C4-C5-O6 -66°; C4-C5-O6-H20 76°; C1-N2-C7-O8 -175°; hydrogen bond O6-H···O8 1.88 Å", "delta_e_kj_per_mol": 8.3}
{"conformer": "3", "shape": "C1-N2-C3-C4 74°; N2-C3-C4-C5 62°; C3-C4-C5-O6 59°; C4-C5-O6-H20 -79°; C1-N2-C7-O8 -170°; hydrogen bond O6-H···O8 1.94 Å", "delta_e_kj_per_mol": 10.2}
{"conformer": "4", "shape": "C1-N2-C3-C4 107°; N2-C3-C4-C5 -55°; C3-C4-C5-O6 -58°; C4-C5-O6-H20 -172°; C1-N2-C7-O8 177°", "delta_e_kj_per_mol": 14.1}
{"conformer": "5", "shape": "C1-N2-C3-C4 89°; N2-C3-C4-C5 -180°; C3-C4-C5-O6 62°; C4-C5-O6-H20 -179°; C1-N2-C7-O8 -172°", "delta_e_kj_per_mol": 17.3}